**Calculated geometry (isolated molecules, Å, at the energy minimum)**

**C[C@@H](F)CCS(C)(=O)=O, C5H11FO2S**

20
C[C@@H](F)CCS(C)(=O)=O
F -2.451 -0.322 -0.604
O 2.540 0.599 0.789
H -0.163 0.561 1.393
H 1.552 -0.438 3.202
H 2.915 -1.466 2.688
C 0.068 -0.210 0.658
O 2.094 -1.704 -0.024
C 1.870 -1.220 2.519
H -1.291 1.989 -2.660
S 1.783 -0.618 0.861
H 0.048 -0.521 -1.469
H 0.492 1.115 -0.982
H -0.514 -1.106 0.870
H -2.957 1.429 -2.462
H -1.835 1.546 -0.257
C -0.174 0.279 -0.763
C -1.603 0.736 -0.952
C -1.912 1.143 -2.370
H 1.253 -2.109 2.610
H -1.713 0.315 -3.048

Rotational constants (GHz): 3.020, 0.646, 0.610

**C[C@@H](N)CCCc1ccccc1, C11H17N**

29
C[C@@H](N)CCCc1ccccc1
H -0.449 2.512 -1.148
H -0.043 1.024 1.767
H -1.848 -0.665 1.628
C 2.197 -0.189 2.704
H 0.895 2.707 -3.208
H 0.575 -1.562 4.160
H -2.034 1.338 0.174
N 0.062 -1.026 3.473
C -1.854 0.350 -0.256
H 1.059 0.793 -4.769
H -2.831 -0.078 -0.490
C -0.957 -0.579 -2.414
C -1.057 0.493 -1.524
C 0.150 0.060 1.286
H -0.765 -1.564 3.251
C -0.380 1.672 -1.828
C -1.162 -0.530 0.790
H 2.846 -0.029 1.844
H -0.138 -1.314 -4.254
H -1.482 -1.500 -2.196
C 0.472 0.708 -3.866
C -0.200 -0.475 -3.575
C 0.379 1.783 -2.989
H 2.002 0.772 3.180
H 2.729 -0.820 3.416
C 0.888 -0.828 2.278
H 1.114 -1.778 1.774
H 0.808 0.246 0.434
H -0.978 -1.520 0.360

Rotational constants (GHz): 1.803, 0.426, 0.396

**C[C@@H](N)CC[N+](=O)[O-], C4H10N2O2**

18
C[C@@H](N)CC[N+](=O)[O-]
C -0.417 -1.406 0.999
N -0.455 -0.101 -1.600
H -0.516 0.525 -2.393
H -0.063 -2.057 1.791
H 2.055 0.751 -1.522
N -1.558 -0.635 1.575
O -1.433 -0.211 2.712
H 1.026 2.181 -1.666
H -1.407 -0.350 -1.361
O -2.528 -0.438 0.854
H 1.082 0.069 1.411
H 1.451 -1.042 0.085
H -0.821 -1.978 0.171
C 0.182 0.588 -0.477
H 1.891 1.873 -0.162
H -0.512 1.272 0.028
C 1.360 1.398 -0.986
C 0.664 -0.440 0.542

Rotational constants (GHz): 3.627, 1.284, 1.158

**C[C@@H](O)CCN(C)C, C6H15NO**

23
C[C@@H](O)CCN(C)C
O -0.993 -1.486 0.731
H -2.225 -0.250 -0.371
C -1.890 -2.119 -1.358
H -0.499 -0.774 1.171
C -0.257 -0.211 -1.204
H 2.349 -0.070 1.864
H -1.073 -2.818 -1.537
H 1.463 2.704 1.203
H 1.917 -0.860 0.351
C 1.992 0.102 0.851
C 0.779 1.980 1.669
H -2.274 -1.771 -2.317
C 0.184 1.032 -0.443
H -0.205 2.436 1.749
C -1.397 -0.959 -0.522
H 2.730 0.721 0.320
H -0.587 0.106 -2.196
H 0.941 1.585 -1.022
H -2.682 -2.647 -0.832
H 1.143 1.760 2.671
N 0.687 0.747 0.903
H 0.577 -0.900 -1.352
H -0.679 1.692 -0.331

Rotational constants (GHz): 3.878, 1.102, 1.057

**C[C@@H](O)CCS, C4H10OS**

16
C[C@@H](O)CCS
O 1.412 -0.073 -1.015
H -0.224 -2.623 0.312
C 0.577 -0.646 -0.020
S 0.366 2.722 0.154
H 1.513 0.863 -0.809
H 1.099 -0.640 0.947
C -0.740 0.109 0.139
H -1.440 -0.535 0.679
H -0.215 -2.100 -1.382
C 0.341 -2.079 -0.444
C -0.656 1.418 0.911
H -0.196 1.254 1.886
H -1.161 0.280 -0.854
H -1.649 1.825 1.086
H 1.293 -2.580 -0.601
H -0.321 2.806 -0.991

Rotational constants (GHz): 5.746, 1.544, 1.294